Electron affinities of radicals, calculated (isolated molecules, 298.15 K, from a machine-learned potential, ±0.6 kcal/mol)

radical: anion, electron affinity (kcal/mol)
[CH2]C(=O)NCC(=O)OCC(F)(F)F: [CH2-]C(=O)NCC(=O)OCC(F)(F)F, 46.2
CC(=O)[N]CC(=O)OCC(F)(F)F: CC(=O)[N-]CC(=O)OCC(F)(F)F, 74.1
CC(=O)N[CH]C(=O)OCC(F)(F)F: CC(=O)N[CH-]C(=O)OCC(F)(F)F, 47.0